Calculated reaction energies (gas phase, 298.15 K, ±0.03 eV)

| reaction | reaction enthalpy (eV) | Gibbs energy of reaction (eV) |
| --- | --- | --- |
| NCNC(CC(O)Cl)Sc1nnncc1F + O -> NCNC(CC(O)O)Sc1nnncc1F + Cl | 0.123 | 0.128 |
| NCNC(CC(O)Cl)Sc1nnncc1F -> NCNC(CC(=O)Cl)Sc1nnncc1F + [H][H] | 0.686 | 0.258 |
| NCNC(CC(O)Cl)Sc1nnncc1F + O[N+](=O)[O-] -> NCNC(CC(O)Cl)Sc1nnnc([N+](=O)[O-])c1F + O | -0.615 | -0.607 |
| NCNC(CC(O)Cl)Sc1nnncc1F + ClCl -> NCNC(Sc1nnncc1F)C(Cl)C(O)Cl + Cl | -0.937 | -0.931 |
| NCNC(CC(O)Cl)Sc1nnncc1F + OO -> NCNC(CC(O)Cl)S(=O)c1nnncc1F + O | -1.665 | -1.631 |
| NCNC(CC(O)Cl)Sc1nnncc1F + ClCl -> NCNC(CC(O)(Cl)Cl)Sc1nnncc1F + Cl | -1.175 | -1.142 |
| NCNC(CC(O)Cl)Sc1nnncc1F -> NCNC(C=CCl)Sc1nnncc1F + O | 0.810 | 0.281 |
| NCNC(CC(O)Cl)Sc1nnncc1F -> NCNC(C=CO)Sc1nnncc1F + Cl | 0.915 | 0.384 |
| CN(C)CC(=O)C=CCBr + C -> CCN(C)C + O=CC=CCBr | 0.349 | 0.244 |
| CN(C)CC(=O)C=CCBr + N -> CN(C)CC(=O)C=CCN + Br | 0.208 | 0.227 |
| CN(C)CC(=O)C=CCBr + [H][H] -> CN(C)CC(=O)CCCBr | -1.282 | -0.880 |
| CN(C)CC(=O)C=CCBr + C -> CC(=O)C=CCBr + CN(C)C | 0.114 | 0.038 |
| CN(C)CC(=O)C=CCBr + C#N -> CN(C)CC(O)(C#N)C=CCBr | -0.485 | 0.021 |
| CN(C)CC(=O)C=CCBr + Cl -> CN(C)CC(=O)C(Cl)CCBr | -0.506 | -0.015 |
| CN(C)CC(=O)C=CCBr + Cl -> CN(C)CC(=O)CC(Cl)CBr | -0.566 | -0.071 |
| CN(C)CC(=O)C=CCBr + CO -> COC(O)(C=CCBr)CN(C)C | -0.447 | 0.135 |